# Geometry and vibrations, computed (isolated molecules, Å, at the energy minimum)

## CO[C@H]1CC[C@H]2CCC[C@@H](N(C)c3cccnc3)[C@]23CCC[C@H]13, C20H30N2O

53
CO[C@H]1CC[C@H]2CCC[C@@H](N(C)c3cccnc3)[C@]23CCC[C@H]13 C20H30N2O
C 1.69 -3.29 -0.91
C -2.36 1.64 -1.60
C 0.26 0.89 1.26
H -1.14 0.59 -3.04
C 0.84 -2.41 -0.22
H -3.11 0.66 0.94
C 0.93 2.96 -0.04
H 2.59 -0.67 0.94
H -2.29 1.35 3.40
H -0.37 3.46 -1.68
H 0.46 1.93 -1.86
H -1.73 -1.70 -2.15
H -1.28 -1.44 0.31
C -0.98 0.66 0.34
C 1.01 -3.95 1.62
H -1.69 2.65 0.14
N 0.40 -1.22 -0.80
C 0.50 -2.78 1.09
C 1.85 -4.74 0.86
C -1.94 -0.80 -1.57
C -2.12 0.54 1.38
H 0.14 2.56 2.69
C -0.92 -0.71 -0.42
H 0.76 -4.25 2.64
C 3.12 0.12 0.40
C 0.93 -0.90 -2.10
H 1.99 -3.09 -1.92
H -2.85 0.28 -3.19
H 0.52 -1.54 -2.90
H -2.47 2.54 -2.21
H 2.01 -1.00 -2.10
H -2.15 2.57 2.15
H 3.72 -0.34 -0.39
C -2.05 0.43 -2.46
H 1.79 3.49 -0.44
C -1.28 1.90 -0.54
H -3.32 1.48 -1.11
H -0.13 -2.15 1.71
O 2.25 1.03 -0.23
H 3.79 0.64 1.09
H 0.05 0.97 3.42
H 0.43 3.63 0.67
C -1.80 1.58 2.45
H 2.27 -5.67 1.24
C -0.05 2.57 -1.14
C -0.27 1.55 2.56
H -2.08 -0.45 1.84
H 2.05 2.03 1.54
H 0.66 -0.09 1.51
C 1.42 1.73 0.69
H 0.71 0.13 -2.33
H -2.93 -0.96 -1.11
N 2.19 -4.42 -0.39

Harmonic vibrations (cm^-1): 22, 49, 72, 79, 110, 139, 149, 154, 176, 186, 204, 215, 230, 239, 267, 273, 285, 304, 324, 332, 370, 387, 413, 428, 442, 454, 454, 477, 497, 534, 543, 574, 598, 618, 635, 676, 702, 726, 744, 773, 795, 806, 832, 843, 854, 887, 899, 900, 905, 927, 936, 949, 963, 983, 985, 992, 1009, 1015, 1021, 1037, 1049, 1061, 1068, 1074, 1077, 1110, 1120, 1124, 1136, 1142, 1143, 1146, 1156, 1164, 1178, 1183, 1189, 1201, 1216, 1224, 1232, 1242, 1258, 1269, 1278, 1286, 1306, 1314, 1329, 1330, 1335, 1344, 1348, 1353, 1365, 1373, 1376, 1382, 1387, 1395, 1397, 1401, 1408, 1417, 1456, 1464, 1471, 1480, 1482, 1484, 1486, 1492, 1498, 1500, 1501, 1505, 1513, 1518, 1522, 1523, 1528, 1603, 1632, 2964, 2984, 2998, 3007, 3018, 3021, 3025, 3032, 3042, 3048, 3048, 3058, 3064, 3065, 3072, 3074, 3086, 3089, 3091, 3099, 3102, 3106, 3108, 3111, 3126, 3177, 3190, 3201, 3204, 3206
Zero-point energy: 12.978 eV
Entropy at 298.15 K (vibrations below 60 cm^-1 counted as 60): 598.7 J/(mol K)
Rotational constants (GHz): 0.413, 0.216, 0.204

## CO[C@H]1CC[C@H]2CCC[C@@H](N(C)c3cccnc3)[C@]23CCC[C@@H]13, C20H30N2O

53
CO[C@H]1CC[C@H]2CCC[C@@H](N(C)c3cccnc3)[C@]23CCC[C@@H]13 C20H30N2O
H 0.78 0.71 -3.13
O -1.67 -0.66 1.21
C 1.64 -1.84 -0.27
C 2.64 0.39 0.53
C 0.72 -0.44 1.54
H -3.67 -0.48 1.42
H 1.47 -1.00 2.11
H -3.35 0.77 -0.67
H 2.05 2.44 1.03
C -1.54 -0.33 -1.84
C 0.80 0.98 2.07
C -2.82 1.68 -0.43
C 2.16 1.48 1.52
C -0.27 -2.68 1.18
H 2.20 -1.29 -3.65
H 2.89 1.62 2.32
H -0.90 -0.90 -2.50
H -2.26 0.19 -2.46
H 2.53 -3.01 -1.85
C -2.87 -1.08 1.83
H 0.40 -3.21 1.86
H -0.67 -1.37 2.84
H 0.58 -3.70 -0.52
C -1.41 1.73 -0.59
H -0.03 1.58 1.71
C -2.96 3.81 0.38
C -1.59 3.98 0.26
N -3.57 2.67 0.04
H -3.08 -2.14 1.64
C 0.71 0.50 -0.99
H 0.70 -1.78 -2.93
H 3.34 -0.29 1.02
H -2.08 -1.01 -1.18
H -1.13 4.92 0.53
H 0.76 1.01 3.16
H 2.34 0.71 -2.36
C -0.52 -1.28 1.75
C 2.37 -1.96 -1.61
H 0.25 3.10 -0.32
H 3.17 0.82 -0.32
N -0.74 0.63 -1.11
H 2.31 -2.25 0.50
C 1.37 0.21 -2.36
C 1.62 -1.25 -2.72
H 3.37 -1.51 -1.50
H -3.59 4.60 0.77
H -2.82 -0.93 2.91
C -0.81 2.94 -0.23
C 1.37 -0.39 0.14
H -1.21 -3.25 1.17
H -0.37 -2.30 -0.94
C 0.36 -2.67 -0.22
H 1.03 1.51 -0.75

Harmonic vibrations (cm^-1): 42, 53, 65, 86, 116, 138, 155, 165, 171, 182, 192, 205, 220, 237, 249, 274, 289, 314, 319, 335, 366, 381, 400, 411, 425, 427, 464, 480, 518, 528, 543, 573, 595, 618, 640, 672, 721, 735, 748, 772, 780, 800, 833, 835, 857, 876, 893, 896, 901, 916, 922, 938, 959, 970, 978, 988, 999, 1020, 1022, 1046, 1050, 1065, 1072, 1084, 1087, 1111, 1117, 1125, 1135, 1141, 1144, 1154, 1162, 1178, 1179, 1185, 1209, 1214, 1217, 1229, 1231, 1249, 1262, 1266, 1275, 1293, 1307, 1309, 1320, 1326, 1327, 1342, 1350, 1360, 1370, 1377, 1383, 1384, 1387, 1391, 1397, 1408, 1418, 1428, 1456, 1464, 1473, 1477, 1482, 1487, 1491, 1498, 1498, 1501, 1503, 1509, 1515, 1518, 1526, 1530, 1544, 1608, 1631, 2949, 2963, 2980, 2994, 3017, 3019, 3024, 3031, 3037, 3038, 3046, 3050, 3053, 3062, 3064, 3070, 3076, 3077, 3089, 3093, 3103, 3124, 3127, 3130, 3131, 3176, 3187, 3193, 3200, 3211
Zero-point energy: 12.975 eV
Entropy at 298.15 K (vibrations below 60 cm^-1 counted as 60): 599.8 J/(mol K)
Rotational constants (GHz): 0.405, 0.238, 0.220